# Calculated bond lengths and angles (isolated molecules, atoms numbered as in the SMILES, hydrogens last)

## C#CC(F)(F)c1cc(C(C)C)nnn1

bond     length (Å)
C1#C2    1.202
C2-C3    1.461
C3-F4    1.355
C3-F5    1.360
C3-C6    1.517
C6:C7    1.377
C7:C8    1.387
C8-C9    1.504
C9-C10   1.528
C9-C11   1.527
C8:N12   1.340
N12:N13  1.321
N13:N14  1.319
N14:C6   1.333

angle      value (degrees)
C1-C2-C3   178.7
C2-C3-F4   110.2
C2-C3-F5   109.6
C2-C3-C6   113.3
F4-C3-F5   106.5
F4-C3-C6   108.5
F5-C3-C6   108.7
C3-C6-C7   122.5
C3-C6-N14  114.8
C7-C6-N14  122.8
C6-C7-C8   115.3
C7-C8-C9   123.1
C7-C8-N12  120.6
C9-C8-N12  116.3

## C#CC(F)(F)c1ccc(CSc2nc(Cl)ccc2C(C)=O)cc1F

bond      length (Å)
C1#C2     1.202
C2-C3     1.466
C3-F4     1.360
C3-F5     1.360
C3-C6     1.508
C6:C7     1.389
C7:C8     1.390
C8:C9     1.391
C9-C10    1.503
C10-S11   1.810
S11-C12   1.765
C12:N13   1.337
N13:C14   1.316
C14-Cl15  1.730
C14:C16   1.388
C16:C17   1.381
C17:C18   1.396
C18-C19   1.504
C19-C20   1.503
C19=O21   1.214
C9:C22    1.395
C22:C23   1.379
C23-F24   1.339
C23:C6    1.391
C18:C12   1.407

angle      value (degrees)
C1-C2-C3   177.8
C2-C3-F4   108.7
C2-C3-F5   109.4
C2-C3-C6   113.4
F4-C3-F5   106.1
F4-C3-C6   109.4
F5-C3-C6   109.6
C3-C6-C7   121.7
C3-C6-C23  120.3
C7-C6-C23  118.0
C6-C7-C8   120.6
C7-C8-C9   120.5
C8-C9-C10  120.4
C8-C9-C22  119.3

## C#CC(F)(F)c1cccc(O)c1

bond     length (Å)
C1#C2    1.203
C2-C3    1.468
C3-F4    1.362
C3-F5    1.359
C3-C6    1.508
C6:C7    1.388
C7:C8    1.391
C8:C9    1.387
C9:C10   1.391
C10-O11  1.362
C10:C12  1.389
C12:C6   1.391

angle       value (degrees)
C1-C2-C3    177.8
C2-C3-F4    108.7
C2-C3-F5    108.9
C2-C3-C6    112.9
F4-C3-F5    106.4
F4-C3-C6    109.9
F5-C3-C6    109.9
C3-C6-C7    119.8
C3-C6-C12   119.2
C7-C6-C12   121.0
C6-C7-C8    119.0
C7-C8-C9    120.8
C8-C9-C10   119.5
C9-C10-O11  117.3